Conformers (computed, isolated molecules, atoms numbered as in the SMILES, hydrogens last, ±0.4 kJ/mol)

**CC(=O)[C@@H]1O[C@H]1C(F)(F)F**

conformer,shape,relative energy (kJ/mol)
1,C1-C2-C4-O5 14°; O5-C6-C7-F8 45°,0.0
2,C1-C2-C4-O5 -150°; O5-C6-C7-F8 -78°,5.0

15
CC(=O)[C@@H]1O[C@H]1C(F)(F)F conformer 1, 0.0 kJ/mol
C 1.90 -1.34 -0.01
C 0.44 -1.54 0.32
O 0.03 -2.45 1.00
C -0.54 -0.54 -0.24
O -0.07 0.33 -1.27
C -0.33 0.89 -0.01
C -1.51 1.82 0.06
F -2.57 1.33 -0.58
F -1.85 2.03 1.33
F -1.21 3.00 -0.49
H 2.49 -2.04 0.57
H 2.04 -1.51 -1.07
H 2.21 -0.32 0.20
H -1.55 -0.91 -0.36
H 0.52 1.25 0.55

15
CC(=O)[C@@H]1O[C@H]1C(F)(F)F conformer 2, 5.0 kJ/mol
C 0.45 0.34 -2.48
C 0.79 0.70 -1.06
O 1.85 1.17 -0.73
C -0.28 0.41 -0.04
O -0.30 1.28 1.09
C 0.16 -0.03 1.29
C -0.72 -0.92 2.12
F -0.58 -0.65 3.42
F -2.00 -0.80 1.81
F -0.37 -2.20 1.93
H 1.29 0.54 -3.13
H 0.17 -0.72 -2.54
H -0.42 0.91 -2.80
H -1.26 0.10 -0.39
H 1.22 -0.13 1.49

**CC(=O)[C@@H]1O[C@@H]1C(N)=O**

conformer,shape,relative energy (kJ/mol)
1,C1-C2-C4-O5 180°; O5-C6-C7-N8 -1°; C6-C7-N8-H15 -16°,0.0
2,C1-C2-C4-O5 -177°; O5-C6-C7-N8 -2°; C6-C7-N8-H15 -172°,0.0
3,C1-C2-C4-O5 17°; O5-C6-C7-N8 19°; C6-C7-N8-H15 179°,9.5
4,C1-C2-C4-O5 -20°; O5-C6-C7-N8 156°; C6-C7-N8-H15 172°,13.0

16
CC(=O)[C@@H]1O[C@@H]1C(N)=O conformer 1, 0.0 kJ/mol
C 0.06 -2.24 -0.63
C -0.41 -0.82 -0.82
O -0.24 -0.20 -1.84
C -1.10 -0.21 0.36
O -1.56 1.12 0.24
C -0.48 0.88 1.13
C 0.88 1.43 0.78
N 0.95 2.10 -0.39
O 1.80 1.27 1.56
H 0.61 -2.56 -1.51
H -0.79 -2.89 -0.46
H 0.70 -2.29 0.25
H -1.76 -0.88 0.91
H -0.71 0.96 2.19
H 0.20 1.99 -1.05
H 1.86 2.35 -0.71

16
CC(=O)[C@@H]1O[C@@H]1C(N)=O conformer 2, 0.0 kJ/mol
C -1.26 -0.38 1.95
C -0.24 -0.77 0.92
O 0.90 -1.08 1.20
C -0.72 -0.76 -0.50
O 0.19 -1.19 -1.50
C -0.17 0.19 -1.50
C 0.88 1.21 -1.15
N 2.08 0.71 -0.81
O 0.59 2.39 -1.22
H -1.70 0.58 1.69
H -2.07 -1.11 1.96
H -0.80 -0.33 2.93
H -1.75 -1.08 -0.65
H -0.83 0.51 -2.30
H 2.76 1.36 -0.45
H 2.15 -0.26 -0.57

16
CC(=O)[C@@H]1O[C@@H]1C(N)=O conformer 3, 9.5 kJ/mol
C -0.03 -1.35 -1.26
C 0.95 -0.23 -1.35
O 1.43 0.14 -2.40
C 1.40 0.49 -0.10
O 1.19 -0.11 1.18
C 0.48 1.09 0.88
C -1.02 1.01 0.79
N -1.56 -0.07 1.39
O -1.65 1.90 0.25
H 0.19 -2.00 -0.42
H -0.01 -1.91 -2.19
H -1.03 -0.95 -1.11
H 2.36 0.97 -0.23
H 0.83 1.98 1.39
H -2.56 -0.17 1.39
H -0.97 -0.78 1.78

16
CC(=O)[C@@H]1O[C@@H]1C(N)=O conformer 4, 13.0 kJ/mol
C -0.73 -0.51 -2.18
C 0.19 0.43 -1.47
O 0.26 1.62 -1.68
C 1.17 -0.15 -0.47
O 0.91 -1.43 0.07
C 0.84 -0.32 0.95
C -0.53 0.06 1.44
N -0.52 0.75 2.61
O -1.54 -0.22 0.83
H -1.31 0.04 -2.91
H -1.37 -0.99 -1.45
H -0.15 -1.29 -2.67
H 2.21 0.05 -0.72
H 1.65 -0.26 1.67
H -1.39 1.15 2.93
H 0.33 1.05 3.03